**Conformers (computed, gas phase, atoms numbered as in the SMILES, hydrogens last, machine-learned potential, ±0.1 kcal/mol)**

CC(=O)[C@@H]1C[C@](C)(CN[C@H]2CCCc3cncnc32)CCO1

conformer,shape,ΔE (kcal/mol)
1,C1-C2-C4-C5 106°; C5-C6-C8-N9 -180°; C6-C8-N9-C10 169°; C8-N9-C10-C11 161°; C2 on C4 equatorial; C7 on C6 axial; C8 on C6 equatorial,0.00
2,C1-C2-C4-C5 106°; C5-C6-C8-N9 -179°; C6-C8-N9-C10 -177°; C8-N9-C10-C11 -64°; C2 on C4 equatorial; C7 on C6 axial; C8 on C6 equatorial,0.12
3,C1-C2-C4-C5 107°; C5-C6-C8-N9 62°; C6-C8-N9-C10 97°; C8-N9-C10-C11 86°; C2 on C4 equatorial; C7 on C6 axial; C8 on C6 equatorial; hydrogen bond N9-H···N18 2.17 Å,0.21
4,C1-C2-C4-C5 106°; C5-C6-C8-N9 61°; C6-C8-N9-C10 -179°; C8-N9-C10-C11 159°; C2 on C4 equatorial; C7 on C6 axial; C8 on C6 equatorial,1.56

COC(C)(OC)Oc1ccccc1

conformer,shape,ΔE (kcal/mol)
1,C1-O2-C3-C4 180°; O2-C3-O5-C6 179°; O2-C3-O7-C8 -72°; C3-O7-C8-C9 -140°,0.00
2,C1-O2-C3-C4 -175°; O2-C3-O5-C6 60°; O2-C3-O7-C8 -66°; C3-O7-C8-C9 -153°,0.45
3,C1-O2-C3-C4 58°; O2-C3-O5-C6 -57°; O2-C3-O7-C8 -74°; C3-O7-C8-C9 67°,0.62
4,C1-O2-C3-C4 57°; O2-C3-O5-C6 -59°; O2-C3-O7-C8 -71°; C3-O7-C8-C9 74°,0.62
5,C1-O2-C3-C4 -61°; O2-C3-O5-C6 -176°; O2-C3-O7-C8 57°; C3-O7-C8-C9 -179°,0.88

FC(F)(F)Oc1ncccn1

conformer,shape,ΔE (kcal/mol)
1,F1-C2-O5-C6 63°; C2-O5-C6-N7 -1°,0.00
2,F1-C2-O5-C6 180°; C2-O5-C6-N7 91°,3.01

14
FC(F)(F)Oc1ncccn1 conformer 1, 0.00 kcal/mol
F 0.7425 -0.8431 2.7024
C 0.8745 0.4399 2.4023
F 1.8312 0.9473 3.1603
F -0.2580 1.0623 2.6904
O 1.2704 0.6382 1.1134
C 0.4724 0.2352 0.0785
N -0.6741 -0.3575 0.3478
C -1.3911 -0.7147 -0.7220
C -0.9574 -0.4803 -2.0146
C 0.2725 0.1507 -2.1475
N 1.0066 0.5187 -1.0991
H -2.3361 -1.1994 -0.5190
H -1.5428 -0.7702 -2.8722
H 0.6893 0.3730 -3.1205

14
FC(F)(F)Oc1ncccn1 conformer 2, 3.01 kcal/mol
F -2.4250 2.2414 -1.8248
C -1.6372 1.2238 -1.5419
F -0.7227 1.1095 -2.5009
F -2.3583 0.1061 -1.5548
O -1.0846 1.4637 -0.3306
C -0.2172 0.5046 0.1572
N 1.0547 0.6796 -0.1515
C 1.8910 -0.2172 0.3775
C 1.4505 -1.2490 1.1916
C 0.0877 -1.3065 1.4381
N -0.7680 -0.4218 0.9203
H 2.9378 -0.0926 0.1369
H 2.1339 -1.9669 1.6164
H -0.3426 -2.0744 2.0665

CCc1cccc(/C=C\CBr)c1

conformer,shape,ΔE (kcal/mol)
1,C1-C2-C3-C4 -111°; C6-C7-C8-C9 140°; C8-C9-C10-Br11 105°,0.00
2,C1-C2-C3-C4 91°; C6-C7-C8-C9 141°; C8-C9-C10-Br11 105°,0.14
3,C1-C2-C3-C4 -90°; C6-C7-C8-C9 40°; C8-C9-C10-Br11 -105°,0.37
4,C1-C2-C3-C4 -79°; C6-C7-C8-C9 40°; C8-C9-C10-Br11 -105°,0.40
5,C1-C2-C3-C4 81°; C6-C7-C8-C9 40°; C8-C9-C10-Br11 -105°,0.41

NC(=O)CC(O)(O)c1ccncc1

conformer,shape,ΔE (kcal/mol)
1,H14-N1-C2-O3 5°; N1-C2-C4-C5 132°; C2-C4-C5-O6 -62°; C4-C5-O6-H18 167°; C4-C5-O7-H19 -40°; hydrogen bond O7-H···O3 1.84 Å,0.00
2,H14-N1-C2-O3 3°; N1-C2-C4-C5 132°; C2-C4-C5-O6 59°; C4-C5-O6-H18 -34°; C4-C5-O7-H19 -168°; hydrogen bond O6-H···O3 1.86 Å,2.21
3,H14-N1-C2-O3 161°; N1-C2-C4-C5 -30°; C2-C4-C5-O6 -50°; C4-C5-O6-H18 53°; C4-C5-O7-H19 179°; hydrogen bond N1-H···O7 2.08 Å,3.03

CN(C)C[C@@](N)(O)CCO

conformer,shape,ΔE (kcal/mol)
1,C1-N2-C4-C5 -147°; N2-C4-C5-N6 -163°; C4-C5-N6-H19 68°; C4-C5-O7-H21 88°; C4-C5-C8-C9 -51°; hydrogen bond O7-H···O10 1.99 Å; hydrogen bond O10-H···N2 1.87 Å,0.00
2,C1-N2-C4-C5 -107°; N2-C4-C5-N6 -166°; C4-C5-N6-H19 -178°; C4-C5-O7-H21 42°; C4-C5-C8-C9 -180°; hydrogen bond O7-H···N2 2.11 Å; hydrogen bond O10-H···O7 1.93 Å,1.51
3,C1-N2-C4-C5 -91°; N2-C4-C5-N6 -48°; C4-C5-N6-H19 -71°; C4-C5-O7-H21 -161°; C4-C5-C8-C9 -173°; hydrogen bond O10-H···N6 2.04 Å,2.12
4,C1-N2-C4-C5 -168°; N2-C4-C5-N6 167°; C4-C5-N6-H19 -177°; C4-C5-O7-H21 -70°; C4-C5-C8-C9 56°; hydrogen bond O10-H···N2 1.88 Å,2.44
5,C1-N2-C4-C5 -168°; N2-C4-C5-N6 167°; C4-C5-N6-H19 -75°; C4-C5-O7-H21 -160°; C4-C5-C8-C9 52°; hydrogen bond O10-H···N2 1.87 Å,2.44